**Reaction enthalpies from bond strengths (computed, gas phase, 298.15 K, bond dissociation enthalpies in kJ/mol, from a machine-learned potential, ±2 kJ/mol)**

CCCOC(=O)C(O)S + chloromethane, CCl -> CCCOC(=O)C(O)SC + hydrogen chloride, Cl
Broken: S-H in CCCOC(=O)C(O)S 370, C-Cl in chloromethane, CCl 350
Formed: S-C in CCCOC(=O)C(O)SC 316, H-Cl in hydrogen chloride, Cl 431
ΔH = 720 - 747 = -27 kJ/mol